**Enthalpies of isomers, calculated (isolated molecules, 298.15 K)**

**C11H12N2 (±0.6 kcal/mol)**

isomer,relative enthalpy (kcal/mol)
CC(C)c1cccc2nccnc12,3.4
Cc1ccc(-c2ccc(N)cc2)[nH]1,0.0

**C10H8ClF3O2 (±0.3 kcal/mol)**

isomer,relative enthalpy (kcal/mol)
O/C(=C/OC(F)(F)F)Cc1ccc(Cl)cc1,2.8
O/C(=C\OC(F)(F)F)Cc1ccc(Cl)cc1,0.0

**C7H12N2 (±0.19 kcal/mol)**

isomer,relative enthalpy (kcal/mol)
C#CCC/C(CN)=N/C,1.4
C#CCC/C(CN)=N\C,0.0

**C5H6FNO (±0.18 kcal/mol)**

isomer,relative enthalpy (kcal/mol)
N#CC[C@@H]1O[C@@H]1CF,1.6
N#CC[C@@H]1O[C@H]1CF,0.0

**C11H21N5O2 (±0.3 kcal/mol)**

isomer,relative enthalpy (kcal/mol)
N[C@@H]1CN[C@@]23CNCN[C@H]2[C@@H](/C=N/O)CCO[C@H]13,11.8
N[C@@H]1CN[C@]23CNCN[C@@H]2[C@H](/C=N\O)CCO[C@@H]13,10.9
N[C@@H]1CN[C@@]23CNCN[C@@H]2[C@@H](/C=N\O)CCO[C@@H]13,3.0
N[C@@H]1CN[C@@]23CNCN[C@H]2[C@H](/C=N/O)CCO[C@@H]13,0.0

**C10H14N2O (±0.2 kcal/mol)**

isomer,relative enthalpy (kcal/mol)
CC(C)(C)O/N=C\c1ccccn1,2.0
CC(C)(C)O/N=C/c1ccccn1,0.0

**C9H10BrNO4 (±0.7 kcal/mol)**

isomer,relative enthalpy (kcal/mol)
O=[N+]([O-])c1ccc(COCOCBr)cc1,13.8
CO[C@@](O)(CBr)c1ccc([N+](=O)[O-])cc1,0.0

**C12H18O4S (±0.3 kcal/mol)**

isomer,relative enthalpy (kcal/mol)
O=C(O)CO[C@@H]1CC[C@]23CCO[C@@H]2CSC[C@@H]13,20.6
O=C(O)CO[C@@H]1CC[C@]23CCO[C@@H]2CSC[C@H]13,1.6
O=C(O)CO[C@@H]1CC[C@@]23CCO[C@@H]2CSC[C@@H]13,0.3
O=C(O)CO[C@@H]1CC[C@@]23CCO[C@@H]2CSC[C@H]13,0.0